Computed electron affinities of radicals (isolated molecules, 298.15 K, ±1.9 kJ/mol)

radical: anion | electron affinity (kJ/mol)
- [CH2]S(=O)C1C2C=CC21: [CH2-]S(=O)C1C2C=CC21 | 183.3
- CS(=O)[C]1C2C=CC12: CS(=O)[C-]1C2C=CC12 | 178.7